## Calculated conformers of C=C(SC)[C@@H]1CO1 (gas phase, atoms numbered as in the SMILES, hydrogens last, from a machine-learned potential, ±0.004 eV)

| conformer | shape | energy above the lowest (eV) |
| --- | --- | --- |
| 1 | C1-C2-S3-C4 -134°; C1-C2-C5-C6 77° | 0.000 |
| 2 | C1-C2-S3-C4 142°; C1-C2-C5-C6 -35° | 0.037 |
| 3 | C1-C2-S3-C4 116°; C1-C2-C5-C6 67° | 0.042 |
| 4 | C1-C2-S3-C4 -158°; C1-C2-C5-C6 -48° | 0.090 |